**Geometry (calculated, isolated molecules, Å, at the energy minimum)**

44
C13H25N3O3
C -0.021 -0.504 0.884
O -0.757 -1.387 0.513
H -1.998 1.941 -2.959
H 1.902 -2.163 3.184
N 2.956 -3.514 -0.531
H -5.219 3.543 -1.946
C 1.106 -0.673 1.881
C -1.857 2.721 -2.203
C -0.754 2.301 -1.236
H 3.879 -0.935 -0.177
C 1.196 -2.120 2.354
H -0.564 3.102 -0.518
C 2.860 -2.659 0.630
C -3.574 1.699 -0.704
H -4.006 4.256 -3.012
O 4.027 -4.220 1.957
H 2.387 0.777 0.908
H 3.152 -4.387 2.331
H 2.200 -1.116 -0.669
H -3.041 3.765 -0.766
H 0.869 -0.022 2.726
C -3.185 2.951 -1.486
O -0.109 0.766 0.459
C 2.879 -1.196 0.183
H -4.505 1.870 -0.161
H 3.191 -0.253 2.092
H 3.194 -4.450 -0.224
C -1.172 1.060 -0.476
C -4.279 3.354 -2.464
H -1.559 3.625 -2.737
H 0.911 -3.165 0.626
H -2.754 0.356 0.788
H 4.814 -2.648 1.178
C -2.477 1.272 0.267
H -2.321 2.053 1.017
H 0.179 2.109 -1.768
H -4.451 2.559 -3.191
H -1.268 0.210 -1.153
C 2.452 -0.240 1.291
H 0.228 -2.466 2.711
N 3.925 -2.818 1.637
N 1.639 -3.050 1.319
H -3.768 0.888 -1.413
H 3.695 -3.192 -1.142

Structure: C[C@H]1CC[C@H](OC(=O)[C@@H]2CC[C@@](N)(NO)NC2)CC1

50
C19H26F2NPS
N 0.351 0.734 -0.003
H -1.968 3.556 5.275
C -1.572 -0.027 3.051
H 4.519 -4.396 -3.790
C 0.186 -0.142 -3.182
H 0.620 -1.368 -1.518
H 0.731 -1.527 1.154
C 3.306 -1.602 -1.665
H -1.010 1.731 -1.185
F -0.449 -2.447 2.467
C 2.212 0.643 -2.221
C 0.919 -1.308 -2.570
H 0.545 -0.031 -4.211
C -0.904 2.190 1.521
H 2.515 0.788 -1.184
H -5.081 2.612 5.211
H 0.619 1.998 -2.945
H -5.036 1.767 3.662
H -0.615 3.052 0.935
H 3.620 -2.977 -4.342
H 2.751 -0.942 -3.635
H -0.324 -3.178 -2.879
S 3.434 -3.380 -1.958
C -2.118 2.659 5.876
H -2.000 3.329 2.949
H -1.823 -0.896 3.645
C -0.053 -2.234 -3.342
H 0.258 -2.396 -4.374
H -1.148 2.274 6.187
C 4.264 -3.365 -3.556
F -1.056 -1.987 0.420
H 2.848 1.270 -2.844
C -2.027 1.232 3.446
H -1.771 -0.894 -4.064
C -1.676 2.336 2.664
H -1.602 -1.084 -2.296
C -0.464 0.924 1.129
C -0.792 -0.187 1.911
C -4.446 2.355 4.363
H 2.930 -1.509 -0.643
C -0.043 1.221 -1.112
H -2.681 2.924 6.771
C 2.369 -0.876 -2.612
C -0.309 -1.535 1.474
H -4.125 3.276 3.874
P -3.034 1.346 4.971
C 0.713 1.064 -2.389
C -1.071 -1.046 -3.247
H 4.308 -1.169 -1.685
H 5.180 -2.779 -3.504

Structure: CSC[C@@H]1C[C@H](/C=N/c2ccc(P(C)C)cc2C(F)F)[C@@H]2CC[C@@H]12

30
C11H14N2O3
C 2.951 1.665 -1.292
N -3.683 -0.806 0.324
H 0.604 -1.877 -0.010
C -2.680 0.165 0.260
H 4.839 1.196 -3.197
H 1.161 -1.511 1.623
H 3.738 -0.318 -0.764
C 0.323 -1.890 1.040
C 3.842 0.481 -1.486
C -3.261 1.370 0.056
N -0.877 -1.104 1.221
H -0.857 1.062 -1.334
C -1.243 -0.135 0.351
C 4.732 0.400 -2.472
C -4.771 -0.143 0.146
C 1.014 0.746 -0.310
H -2.445 -0.707 2.552
H 3.112 2.111 -0.311
H 5.380 -0.458 -2.578
H 3.124 2.405 -2.069
H -2.891 2.373 -0.036
H -2.041 -2.419 2.374
O 1.663 0.523 0.693
O 1.564 1.312 -1.415
C -0.410 0.545 -0.500
C -1.630 -1.410 2.421
H -0.968 -1.336 3.286
H 0.096 -2.915 1.337
H -5.779 -0.516 0.114
O -4.610 1.189 -0.024

Structure: C=CCOC(=O)/C=C(/c1cocn1)N(C)C

30
C11H14N2O3
C 1.234 0.571 0.533
N -1.434 1.021 -2.649
C -2.892 0.419 1.386
H -3.562 -1.483 -0.452
H 3.457 1.353 2.678
H 2.296 -1.804 1.761
C -0.862 0.715 -3.760
C -0.195 0.334 0.711
C 3.955 -0.509 1.763
H -3.965 0.596 1.399
C -3.425 -0.459 -0.815
C 3.230 0.800 1.768
H 5.036 -0.430 1.766
O 1.870 0.705 -0.486
C -0.795 0.212 -1.705
H -0.502 0.272 1.741
H 3.531 1.398 0.908
H 3.964 -2.608 1.758
H -2.679 -0.469 1.991
H -2.391 1.274 1.833
C 3.373 -1.704 1.760
O 0.094 -0.236 -3.666
H -1.049 1.119 -4.738
O 1.815 0.637 1.765
H -4.384 0.053 -0.781
N -2.474 0.263 0.012
C 0.125 -0.546 -2.341
C -1.135 0.255 -0.275
H -3.091 -0.489 -1.845
H 0.855 -1.262 -2.021

Structure: C=CCOC(=O)/C=C(\c1cocn1)N(C)C

17
C4H10N2S
H 1.885 1.122 -1.173
C 1.250 1.235 -0.298
H 0.300 -2.954 -1.090
H -1.022 -2.211 -0.484
H 1.588 -0.567 0.856
H -0.915 -0.725 1.435
H -0.124 0.756 1.974
N -0.009 -2.237 -0.449
H 1.778 1.805 0.463
C -1.360 1.039 0.233
H -0.039 -0.532 -1.550
N 0.564 -1.004 -0.883
H -1.967 0.425 -0.432
H -2.026 1.657 0.829
C -0.431 0.189 1.094
C 0.805 -0.114 0.248
S -0.279 2.114 -0.774

Structure: NN[C@@H]1CCSC1

23
C9H9N3O2
H -0.913 1.287 2.344
O 0.188 -2.788 -1.979
O -2.320 1.014 -1.729
C -0.729 -1.674 0.007
N 2.037 2.453 1.218
H 1.129 0.476 -1.346
C -0.059 0.745 0.446
H 2.918 1.983 -0.578
H -1.600 -2.297 0.228
C -0.456 -1.902 -1.482
H 0.562 -3.010 0.792
N -1.131 -0.905 -2.167
H 1.157 -1.496 0.746
N 0.320 -2.037 0.924
C 0.975 2.249 1.999
C 2.054 1.808 0.049
C 1.044 0.955 -0.379
C -1.176 -0.199 0.070
H -2.007 -0.053 0.756
H -1.227 -0.889 -3.171
C -1.651 0.090 -1.352
H 0.970 2.779 2.943
C -0.084 1.414 1.663

Structure: N[C@@H]1C(=O)NC(=O)[C@@H]1c1ccncc1